## Bonds broken and formed, calculated (gas phase, 298.15 K, bond dissociation enthalpies in kcal/mol, ±0.5 kcal/mol)

COc1ccc(-c2ccnc(CCl)n2)cc1 + C → COc1ccc(-c2ccnc(C)n2)cc1 + CCl; broken C-C in COc1ccc(-c2ccnc(CCl)n2)cc1 98.1, C-H in C 104.7; formed C-C in COc1ccc(-c2ccnc(C)n2)cc1 102.0, C-H in CCl 99.1; ΔH 202.8 - 201.1 = 1.7 kcal/mol

OCc1cccnc1C1CC1 + O → OCc1cccnc1O + C1CC1; broken C-C in OCc1cccnc1C1CC1 109.2, O-H in O 118.6; formed C-O in OCc1cccnc1O 115.2, C-H in C1CC1 108.7; ΔH 227.8 - 223.9 = 3.9 kcal/mol

N#Cc1ccnc(F)n1 + [H][H] → C#N + Fc1ncccn1; broken C-C in N#Cc1ccnc(F)n1 123.3, H-H in [H][H] 104.1; formed C-H in C#N 126.3, C-H in Fc1ncccn1 108.0; ΔH 227.4 - 234.3 = -6.9 kcal/mol

CN=C(CCl)OC(F)(F)F + CCl → C + CN=C(OC(F)(F)F)C(Cl)Cl; broken H-C in CN=C(CCl)OC(F)(F)F 89.5, C-Cl in CCl 83.6; formed H-C in C 104.7, C-Cl in CN=C(OC(F)(F)F)C(Cl)Cl 66.9; ΔH 173.1 - 171.6 = 1.5 kcal/mol